Bond dissociation enthalpies (calculated, gas phase, 298.15 K, machine-learned potential, ±0.6 kcal/mol)

O=C(O)C1CCC(=O)C(C2CC2)C1:

bond	radicals formed	bond dissociation enthalpy (kcal/mol)
O-H	[O]C(=O)C1CCC(=O)C(C2CC2)C1 + [H]	109.2
C-O	O=[C]C1CCC(=O)C(C2CC2)C1 + [OH]	109.2
C-H	O=C(O)C1CCC(=O)C(C2[CH]C2)C1 + [H]	108.9
C-H	O=C(O)C1CCC(=O)C([C]2CC2)C1 + [H]	106.6
C-H	O=C(O)C1[CH]C(C2CC2)C(=O)CC1 + [H]	99.6
C-H	O=C(O)C1[CH]CC(=O)C(C2CC2)C1 + [H]	99.2
C-H	O=C(O)C1C[CH]C(=O)C(C2CC2)C1 + [H]	92.2
C-C	O=[C]O + O=C1CC[CH]CC1C1CC1	91.6
C-H	O=C(O)[C]1CCC(=O)C(C2CC2)C1 + [H]	91.3
C-C	O=C1[CH]CC(C(=O)O)CC1 + [CH]1CC1	89.9
C-H	O=C1CCC(C(=O)O)C[C]1C1CC1 + [H]	85.3

CCc1cc(N(C)C)cc(S(C)(=O)=O)c1:

bond	radicals formed	bond dissociation enthalpy (kcal/mol)
C-H	CCc1[c]c(S(C)(=O)=O)cc(N(C)C)c1 + [H]	115.3
C-H	CCc1cc(N(C)C)[c]c(S(C)(=O)=O)c1 + [H]	113.3
C-H	CCc1[c]c(N(C)C)cc(S(C)(=O)=O)c1 + [H]	111.4
C-H	[CH2]S(=O)(=O)c1cc(CC)cc(N(C)C)c1 + [H]	104.2
C-C	[CH2]C + CN(C)c1c[c]cc(S(C)(=O)=O)c1	102.5
C-H	[CH2]Cc1cc(N(C)C)cc(S(C)(=O)=O)c1 + [H]	101.8
C-N	CCc1c[c]cc(S(C)(=O)=O)c1 + C[N]C	95.9
C-H	[CH2]N(C)c1cc(CC)cc(S(C)(=O)=O)c1 + [H]	90.3
C-H	C[CH]c1cc(N(C)C)cc(S(C)(=O)=O)c1 + [H]	87.9
C-S	CCc1c[c]cc(N(C)C)c1 + C[S](=O)=O	84.2
C-C	[CH3] + [CH2]c1cc(N(C)C)cc(S(C)(=O)=O)c1	78.3
C-S	CCc1cc(N(C)C)cc([S](=O)=O)c1 + [CH3]	71.4
C-N	CCc1cc([N]C)cc(S(C)(=O)=O)c1 + [CH3]	71.3